Calculated reaction thermochemistry (gas phase, 298.15 K, machine-learned potential, ±0.03 eV)

reaction: type | heat of reaction (eV)
C#CCC(=N)OC + methane, C ⇌ acetylene, C#C + CCC(=N)OC: exchange of groups with methane | 0.304
C#CCC(=N)OC + methane, C ⇌ propyne, C#CC + COC(C)=N: exchange of groups with methane | 0.054
C#Cc1ccc(C)o1 + chlorine, ClCl ⇌ C#Cc1oc(C)cc1Cl + hydrogen chloride, Cl: chlorination of the aromatic ring | -1.141
C#Cc1ccc(C)o1 + chlorine, ClCl ⇌ C#Cc1ccc(CCl)o1 + hydrogen chloride, Cl: chlorination of a saturated carbon | -1.092
C=CN(C)CCC(=O)O + methanol, CO ⇌ C=CN(C)CCC(=O)OC + water, O: esterification with methanol | -0.246
C=CN(C)CCC(=O)O + hydrogen bromide, Br ⇌ CN(CCBr)CCC(=O)O: addition of hydrogen bromide to the C=C bond | -0.467
COC(=O)CC(=O)CO + hydrogen, [H][H] ⇌ COC(=O)CC(O)CO: hydrogenation of the C=O bond | -0.813
COC(=O)CC(=O)CO + water, O ⇌ COC(=O)CC(O)(O)CO: hydration of the carbonyl group | -0.449